Computed conformers of CO[C@H](N)c1ccc(F)c([C@@H](C)[C@H](C)Cl)n1 (isolated molecules, atoms numbered as in the SMILES, hydrogens last, ±0.4 kJ/mol):

conformer	shape	ΔE (kJ/mol)
1	C1-O2-C3-N4 -68°; O2-C3-N4-H21 173°; O2-C3-C5-C6 1°; C8-C10-C11-C12 110°; C10-C11-C13-C14 -179°	0.0
2	C1-O2-C3-N4 -170°; O2-C3-N4-H21 -70°; O2-C3-C5-C6 -106°; C8-C10-C11-C12 119°; C10-C11-C13-C14 -179°	1.2
3	C1-O2-C3-N4 -65°; O2-C3-N4-H21 173°; O2-C3-C5-C6 3°; C8-C10-C11-C12 154°; C10-C11-C13-C14 -71°	2.1
4	C1-O2-C3-N4 -172°; O2-C3-N4-H21 -70°; O2-C3-C5-C6 -113°; C8-C10-C11-C12 141°; C10-C11-C13-C14 57°	5.9
5	C1-O2-C3-N4 -175°; O2-C3-N4-H21 -67°; O2-C3-C5-C6 -112°; C8-C10-C11-C12 -67°; C10-C11-C13-C14 172°	6.9